# Geometry, computed (gas phase, Å, at the energy minimum)

## CC(C)[C@@H]1C=C[C@H](CC(=O)O)C=C1, C11H16O2

Rotational constants (GHz): 1.535, 0.415, 0.396

29
C11H16O2
H -1.920 1.447 0.200
C -0.655 -0.138 2.261
C -0.672 -1.782 0.366
C 0.788 0.307 2.062
H 2.930 1.768 -3.926
C -1.326 -0.557 0.930
H -0.885 1.343 -1.955
C -1.371 0.555 -0.076
C -1.459 0.940 2.977
O 2.889 1.179 -3.162
H -0.419 -0.975 -2.748
H -2.500 0.640 3.106
C 1.454 -0.301 -2.013
O 0.809 0.974 -3.961
H 1.898 0.119 -1.110
H 1.256 0.526 3.022
C -0.013 -0.676 -1.777
H 1.377 -0.463 1.564
H -0.653 -1.032 2.893
H -0.676 -2.665 0.995
H 0.830 1.211 1.453
H -2.360 -0.817 1.191
H -1.041 1.138 3.964
C 1.639 0.673 -3.143
C -0.091 -1.838 -0.832
H 2.041 -1.189 -2.264
C -0.797 0.503 -1.278
H -1.443 1.877 2.421
H 0.368 -2.765 -1.160

## NC(=O)c1cccc(NC(=O)CO[C@H]2CCCCC[C@H]2/C=N/O)c1, C17H23N3O4

Rotational constants (GHz): 0.379, 0.143, 0.113

47
C17H23N3O4
O -1.435 -1.122 1.378
N 1.362 0.220 -0.329
N -1.773 -0.437 -1.137
H 2.282 -0.233 1.440
H -0.447 1.135 1.021
H -2.824 1.363 -5.235
H -0.537 0.976 -6.059
H -2.692 0.517 1.637
O -3.889 0.363 -0.751
O 2.535 -0.266 -0.894
H -3.491 -1.044 1.435
H 1.008 2.561 2.264
O 2.411 -0.307 -3.750
H 1.702 2.117 4.550
C 1.177 0.038 4.689
H 2.767 -0.500 -6.180
C 1.397 0.159 0.945
H 2.564 1.086 3.438
H 0.452 -0.865 -2.323
H 2.292 -1.237 3.395
C -0.268 -0.376 -2.959
H -0.508 -2.300 3.459
C 0.219 0.641 1.735
C 0.598 1.694 2.785
C -2.845 -0.130 -0.367
H 0.617 -2.238 2.127
N 1.821 -0.288 -5.923
C 0.212 -1.654 2.956
H -0.329 2.027 3.261
H 2.413 -0.158 -1.854
C 0.107 0.006 -4.236
H -0.978 -0.787 -0.622
H 1.093 -0.423 -6.597
H -3.466 0.733 -2.931
H -1.233 -0.075 3.133
C -1.542 -0.098 -2.474
C 1.340 -1.278 3.927
H 1.440 -2.094 4.644
C -2.642 -0.440 1.111
C -2.103 0.871 -4.598
C -0.819 0.634 -5.072
H 1.817 -0.001 5.573
C -2.478 0.520 -3.304
C 1.534 -0.217 -4.601
H 0.154 0.147 5.061
C -0.592 -0.510 2.359
C 1.579 1.268 3.875

## NC(=O)c1cccc(NC(=O)CO[C@H]2CCCCC[C@H]2/C=N\O)c1, C17H23N3O4

Rotational constants (GHz): 0.421, 0.106, 0.091

47
C17H23N3O4
H 1.428 0.800 0.524
N -3.867 0.488 3.497
H -1.230 2.812 0.774
H -4.727 -1.653 1.624
C -4.025 -1.669 0.789
H -5.540 1.296 3.399
C 2.904 2.248 -2.101
N 1.565 1.521 -0.169
H -0.551 -1.348 2.069
H 3.005 -0.650 -0.319
H -2.891 1.570 1.192
C 0.707 2.569 -0.055
H -4.556 -2.119 -0.052
C -0.267 2.423 1.110
O 0.687 3.558 -0.763
O -0.356 1.107 1.608
C 3.241 0.089 -1.075
H 0.087 3.058 1.922
C -3.685 -0.234 0.397
C 4.241 -0.206 -1.993
C 4.899 -1.545 -1.867
C 4.587 0.733 -2.964
C -2.852 0.210 2.776
O -4.872 1.112 2.735
H 5.392 0.544 -3.660
H 2.383 3.190 -2.137
C -1.246 0.269 0.857
C -2.688 0.501 1.312
C 2.567 1.307 -1.125
H -4.610 0.337 0.358
N 5.628 -1.960 -2.942
C 3.916 1.949 -3.006
C -1.539 -2.269 0.399
H -0.920 -3.167 0.411
O 4.803 -2.215 -0.856
H -3.119 -3.596 1.014
H 5.472 -1.554 -3.845
H -2.622 -2.457 2.232
C -0.703 -1.144 1.006
H 4.186 2.684 -3.751
C -2.832 -2.555 1.165
H -3.266 -0.217 -0.612
H -2.047 -0.251 3.333
H -1.752 -2.063 -0.654
H -1.190 0.553 -0.202
H 5.962 -2.907 -2.907
H 0.291 -1.153 0.551

## NC(=O)c1cccc(NC(=O)CO[C@H]2CCCCC[C@@H]2/C=N/O)c1, C17H23N3O4

Rotational constants (GHz): 0.556, 0.101, 0.088

47
C17H23N3O4
H -0.909 -4.261 1.221
H -2.473 5.808 -1.952
H 1.209 -4.106 0.171
H -0.323 0.730 -0.214
H -1.905 -3.529 2.450
C 1.391 0.975 -1.209
C 1.764 -0.411 -0.703
H 0.083 -3.240 3.924
C 1.589 -3.143 0.520
H -0.402 -4.896 3.644
C -1.716 2.833 -0.493
H 1.736 5.033 -3.140
H 0.933 3.268 -2.547
H -0.111 -1.584 2.363
H -0.038 -2.255 -0.556
O -0.949 6.559 -3.738
H 3.232 -3.612 1.819
H 1.439 -5.302 2.148
H -2.098 2.123 0.229
C -0.715 4.660 -2.327
C 0.044 -4.024 3.162
C -0.890 -3.548 2.049
H -3.373 4.169 -0.292
O -3.250 -0.253 -0.029
C 1.464 -4.380 2.736
H -3.259 0.119 -0.915
H 2.044 -4.604 3.634
H 1.601 -1.103 -1.535
C -1.936 4.904 -1.706
C -0.551 -2.141 1.528
O 2.156 1.584 -1.937
N 1.091 5.598 -3.657
H 2.830 -0.396 -0.477
H 2.191 -2.356 2.443
C -1.816 -1.417 1.170
H 1.455 6.348 -4.217
C 0.477 -2.108 0.400
C 2.188 -3.315 1.917
C -2.430 3.986 -0.788
C 0.004 3.498 -2.052
C -0.217 5.693 -3.294
C -0.497 2.581 -1.129
H 2.368 -2.859 -0.190
N 0.165 1.388 -0.807
H -2.618 -1.389 1.907
N -1.978 -0.846 0.045
O 1.000 -0.779 0.425

## CC(=O)N[C@@H]1CC[C@H](Cc2ncc[nH]2)CC1, C12H19N3O

Rotational constants (GHz): 1.436, 0.215, 0.208

35
C12H19N3O
H -1.086 2.029 -0.917
C -0.079 0.158 1.640
H -2.527 -4.041 -3.173
C -0.112 1.535 -0.945
C -0.933 -0.371 0.491
H -0.847 2.168 1.659
H -0.535 -0.104 2.597
C -3.721 -2.907 -1.721
N 2.096 1.622 0.077
H 2.300 0.847 -0.526
C -1.938 -2.472 -0.485
H -0.131 -2.371 0.551
H -0.950 -0.316 -1.672
H 0.630 -0.509 -0.966
H -3.853 -1.772 0.076
H 0.751 3.172 0.165
N -1.495 -3.183 -1.498
C 0.119 1.666 1.552
H 0.896 -0.341 1.611
C -2.603 -3.460 -2.271
O 2.947 3.208 1.440
C 4.497 1.681 0.448
H 4.931 1.378 1.398
H -1.922 0.101 0.559
N -3.284 -2.275 -0.579
C 0.720 2.083 0.209
H 0.353 1.801 -1.896
C 3.122 2.248 0.708
C -1.107 -1.889 0.603
H 5.121 2.469 0.034
H 0.762 2.027 2.353
H 4.490 0.832 -0.232
H -1.538 -2.132 1.577
H -4.754 -2.908 -2.017
C -0.320 0.025 -0.850

## CC(=O)N/C=N/OC(=O)C[C@H]1CO1, C7H10N2O4

Rotational constants (GHz): 3.111, 0.226, 0.218

23
C7H10N2O4
H -1.229 3.941 3.680
O -0.582 0.097 -2.286
C -0.256 0.771 1.478
C 1.395 -2.631 -3.745
C 0.016 -2.452 -3.305
O 0.471 1.287 4.083
H -0.695 -2.040 -4.010
H 0.455 -2.719 -1.228
H -1.254 -2.751 -1.609
H 1.673 -2.359 -4.754
C -0.446 -0.800 -1.509
C -0.020 2.177 3.426
N -0.630 0.671 0.263
O -0.393 -0.664 -0.153
H -0.096 3.586 5.005
O 0.505 -3.749 -3.644
C -0.310 -2.261 -1.853
H 2.189 -2.615 -3.008
C -0.234 3.578 3.930
H 0.497 4.243 3.471
H 0.187 -0.023 2.064
H -0.825 2.733 1.589
N -0.418 1.979 2.116